Calculated bond strengths of CN(C)Cc1nnc(Cl)c(C(O)=NO)n1 (gas phase, 298.15 K, ±0.03 eV):

{"bond": "C-C", "radicals_formed": "CN(C)Cc1n[c]c(Cl)nn1 + O[C]=NO", "bond_dissociation_enthalpy_ev": 4.758}
{"bond": "C-O", "radicals_formed": "CN(C)Cc1nnc(Cl)c([C]=NO)n1 + hydroxyl radical, [OH]", "bond_dissociation_enthalpy_ev": 4.668}
{"bond": "C-C", "radicals_formed": "[CH2]N(C)C + ON=C(O)c1n[c]nnc1Cl", "bond_dissociation_enthalpy_ev": 4.198}
{"bond": "C-H", "radicals_formed": "[CH2]N(C)Cc1nnc(Cl)c(C(O)=NO)n1 + hydrogen atom, [H]", "bond_dissociation_enthalpy_ev": 4.030}
{"bond": "C-Cl", "radicals_formed": "CN(C)Cc1nn[c]c(C(O)=NO)n1 + chlorine atom, [Cl]", "bond_dissociation_enthalpy_ev": 3.869}
{"bond": "O-H", "radicals_formed": "CN(C)Cc1nnc(Cl)c(C([O])=NO)n1 + hydrogen atom, [H]", "bond_dissociation_enthalpy_ev": 3.758}
{"bond": "O-H", "radicals_formed": "CN(C)Cc1nnc(Cl)c(C(O)=N[O])n1 + hydrogen atom, [H]", "bond_dissociation_enthalpy_ev": 3.737}
{"bond": "C-N", "radicals_formed": "methyl radical, [CH3] + C[N]Cc1nnc(Cl)c(C(O)=NO)n1", "bond_dissociation_enthalpy_ev": 3.432}
{"bond": "C-H", "radicals_formed": "CN(C)[CH]c1nnc(Cl)c(C(O)=NO)n1 + hydrogen atom, [H]", "bond_dissociation_enthalpy_ev": 3.403}
{"bond": "C-N", "radicals_formed": "C[N]C + [CH2]c1nnc(Cl)c(C(O)=NO)n1", "bond_dissociation_enthalpy_ev": 2.995}
{"bond": "N-O", "radicals_formed": "CN(C)Cc1nnc(Cl)c(C(=[N])O)n1 + hydroxyl radical, [OH]", "bond_dissociation_enthalpy_ev": 2.842}